# Geometry, calculated (gas phase, Å, at the energy minimum)

16
C3H7NO4Si
O 0.9264 1.8558 0.3999
H 1.2534 -0.2638 1.6239
C -1.4677 -0.2438 0.1151
H 2.7918 -0.6609 0.7877
H -2.1790 1.6409 -0.4899
O 2.9451 1.4836 -0.3027
O -0.6319 -0.4821 -0.9246
N 1.9040 1.1389 0.2326
H -3.2829 0.7460 0.5841
H 0.6082 -2.6225 -0.0585
H -3.1008 0.2887 -1.1343
C -2.5944 0.6638 -0.2482
C 1.7840 -0.2709 0.6762
Si 0.8005 -1.2684 -0.5883
H 1.5073 -1.2782 -1.8729
O -1.2640 -0.7272 1.1999
SMILES: CC(=O)O[SiH2]C[N+](=O)[O-]

17
C5H7FN2OS
C 1.0029 0.2921 -1.9918
C -0.2819 0.0828 1.4984
H -1.1924 -1.2733 -1.5150
C 0.5918 -0.2127 2.5628
N -0.0075 0.3932 -0.9568
H 1.8720 0.8896 -1.7204
N 1.8529 -0.4053 2.3387
O -1.6137 0.3489 1.6336
S 2.0780 -0.2627 0.7064
C -1.2846 -0.1948 -1.3422
H -1.8300 0.2995 2.5690
C 0.4280 0.1073 0.3196
H -1.6187 0.2809 -2.2615
H -2.0225 -0.0215 -0.5669
F 0.1110 -0.2669 3.8068
H 1.3215 -0.7440 -2.1624
H 0.5933 0.6868 -2.9183
SMILES: CN(C)c1snc(F)c1O

32
C9H19NO2S
C 1.6742 -0.1716 -2.1047
H 2.0836 -1.9635 0.8257
H 0.4585 -0.8651 1.8432
H 0.2836 2.5522 2.0055
H 2.9743 -2.0812 -0.6857
H -0.9652 0.7194 2.8248
S -2.6812 0.8658 1.3585
H 0.8857 -2.7205 -1.9446
H 2.3798 0.6235 -1.8677
H 2.1829 -0.8796 -2.7580
C 0.3184 -2.0706 -1.2794
H -0.5646 -1.7179 -1.8125
O -3.3009 -0.3233 1.8732
C -0.9410 0.7625 1.7357
C 0.9577 1.2984 0.3435
C -0.1290 1.9543 1.1973
H -2.2735 1.6526 -0.8388
H 0.8320 0.2589 -2.6461
H 3.0463 -0.5948 0.2522
H -0.9945 -1.2668 0.9187
C 2.3902 -1.4069 -0.0593
H 1.2393 1.9110 -0.5090
C 1.1841 -0.8888 -0.8499
O -3.1410 2.1552 1.7914
H -3.8656 0.8748 -0.6104
H -0.0035 -2.6701 -0.4291
C -0.2790 -0.4747 1.1273
H -2.3894 -0.1288 -0.7647
N 0.3374 0.0481 -0.0867
H 1.8560 1.1259 0.9542
H -0.7562 2.6128 0.5996
C -2.7994 0.8088 -0.4042
SMILES: CC(C)(C)N1CC[C@@H](S(C)(=O)=O)C1

34
C10H16N4O3S
H -1.7225 2.9501 -0.5617
C 0.3151 -0.8263 2.8228
H -1.8343 1.1879 -0.6864
H 1.8849 0.1913 -3.5238
N -0.9284 0.7022 1.8588
H -0.9007 2.7521 1.7833
C 2.1284 -0.5107 -2.7173
C -0.7231 -1.4113 2.0669
N 1.0162 -1.3989 -2.3884
C 0.0231 -0.5273 -1.7673
C 2.3190 0.2563 -1.4120
O -2.7744 -2.5872 0.4962
H 3.0095 -1.0823 -3.0000
C 0.1487 0.5298 2.6568
C -1.3182 2.0084 -0.1900
H 0.7120 1.3746 3.0113
O 0.3715 2.5541 -2.0849
S 0.3804 2.0268 -0.7500
C 0.8866 0.3249 -0.8233
C -1.4541 1.9392 1.3211
H 2.7586 1.2396 -1.5641
H -2.5055 2.0178 1.5938
H -0.7265 -1.1061 -1.2310
H 2.9527 -0.3013 -0.7273
C -0.9900 -2.8307 1.8852
H 1.0719 -1.3267 3.3990
H -0.3367 -3.5246 2.3963
H 0.8611 -0.0463 0.1988
N -1.9029 -3.3999 1.1796
H 0.6404 -1.8646 -3.2030
N -1.4722 -0.4645 1.4840
H -2.5698 -1.6550 0.7010
O 1.1544 2.6819 0.2711
H -0.4752 0.1268 -2.4952
SMILES: O=S(=O)(CCn1ccc(/C=N\O)n1)[C@@H]1CCNC1

20
C9H10O
H 1.1005 2.1791 0.5579
H -3.4603 -0.4277 2.2820
H -2.2428 -0.7659 0.1778
C 0.3287 -0.7260 -0.9855
C 1.1036 1.4007 -0.1937
H -0.4323 -2.0694 1.3597
C 1.8900 1.5410 -1.3313
H 2.5065 0.6540 -3.1883
O -2.8738 0.2365 1.9145
C -0.8329 -1.1895 1.8413
H 1.1098 -1.3667 -2.8734
H -0.8720 -1.2174 2.9198
C -1.9067 -0.4183 1.1480
C 0.3107 0.2683 -0.0042
C 1.8964 0.5474 -2.3029
H -0.2718 -1.6182 -0.8654
H -0.4335 0.9740 1.9144
H 2.4965 2.4267 -1.4578
C 1.1118 -0.5869 -2.1247
C -0.5284 0.1581 1.2118
SMILES: O[C@@H]1C[C@H]1c1ccccc1

38
C10H17N4O3PS3
C -2.4941 -0.7102 -0.3838
S 1.0940 2.0101 1.8572
H -5.0898 0.6006 -1.1963
C -4.9334 -0.3492 -1.7011
H -4.3379 -0.1825 -2.5981
N -1.4170 -1.4981 -0.2421
H -3.0074 -3.5744 -1.1654
C 1.0642 1.3261 0.1427
H 3.0771 3.4949 -0.1403
H 1.2490 -2.1600 -0.8856
C 2.7023 3.2542 -1.1299
C -0.1959 0.5035 -0.0299
O 0.8393 0.9025 2.7261
H 3.8249 -1.8061 2.6681
H 0.5998 -2.6915 0.6641
N -0.1667 3.0273 1.9939
C 2.1096 -1.1762 0.7839
H -3.1605 -2.5141 -2.5811
H -1.0497 2.5588 1.8313
S 0.9859 2.6989 -1.0540
H 2.6659 4.1545 -1.7407
H -0.0605 3.8184 1.3712
O 2.2760 2.7961 1.9799
N -1.3100 1.2220 -0.1324
C -0.2469 -0.9050 -0.0602
H 4.6180 -0.7447 1.4819
H 3.3340 2.5186 -1.6196
H -4.5709 -3.4066 -1.9712
S 2.5656 0.3600 -0.1281
C -3.6616 -2.8791 -1.6850
H 4.9924 -2.4838 1.5073
O 3.1902 -2.0474 0.7091
C 0.9307 -1.8181 0.1015
P -4.1275 -1.5206 -0.5465
H -5.9027 -0.7600 -1.9812
N -2.4806 0.6244 -0.3101
H 1.8814 -0.9000 1.8144
C 4.2128 -1.7433 1.6500
SMILES: CO[C@@H]1Cc2nc(P(C)C)nnc2[C@@](SC)(S(N)(=O)=O)S1